Computed deprotonation enthalpies (gas phase, 298.15 K, ±0.5 kcal/mol):

COCC(CC(=O)O)N=O

ion formed            atom  deprotonation enthalpy (kcal/mol)
COCC(CC(=O)[O-])N=O   O     334.6
COCC([CH-]C(=O)O)N=O  C     352.7

Nc1ccc(C(F)Cc2ccccc2)cc1

ion formed                    atom  deprotonation enthalpy (kcal/mol)
[NH-]c1ccc(C(F)Cc2ccccc2)cc1  N     359.7

O=CC1(C(=O)C2CCCC2)CCOC1

ion formed                   atom  deprotonation enthalpy (kcal/mol)
O=CC1(C(=O)[C-]2CCCC2)CCOC1  C     352.2

NCN=CC=CBr

ion formed      atom  deprotonation enthalpy (kcal/mol)
[NH-]CN=CC=CBr  N     386.1

N#Cc1cc[nH]n1

ion formed     atom  deprotonation enthalpy (kcal/mol)
N#Cc1cc[n-]n1  N     334.8

CC(=O)OCCCCCC(N)=O

ion formed               atom  deprotonation enthalpy (kcal/mol)
CC(=O)OCCCCCC([NH-])=O   N     356.4
[CH2-]C(=O)OCCCCCC(N)=O  C     358.6
CC(=O)OCCCC[CH-]C(N)=O   C     371.3

CC(=O)NC1C(=O)OCC1[SiH3]

ion formed                     atom  deprotonation enthalpy (kcal/mol)
CC(=O)N[C-]1C(=O)OCC1[SiH3]    C     354.4
[CH2-]C(=O)NC1C(=O)OCC1[SiH3]  C     365.6

N#CC(N)CCl

ion formed      atom  deprotonation enthalpy (kcal/mol)
N#CC([NH-])CCl  N     367.8

C=Cc1ccccc1NC(C)=O

ion formed               atom  deprotonation enthalpy (kcal/mol)
C=Cc1ccccc1[N-]C(C)=O    N     346.3
C=Cc1ccccc1NC([CH2-])=O  C     366.1

C#CCCc1cccc(S)c1

ion formed           atom  deprotonation enthalpy (kcal/mol)
C#CCCc1cccc([S-])c1  S     337.3
[C-]#CCCc1cccc(S)c1  C     373.3